Geometry, calculated (gas phase, Å, at the energy minimum)

O=C(O)COCOCCc1ccccc1, C11H14O4:

29
O=C(O)COCOCCc1ccccc1 C11H14O4
C 0.391 -2.511 -1.607
C 1.321 1.582 0.132
C 1.144 -1.369 -1.355
H 1.944 2.460 0.335
O -2.159 -0.524 -0.301
H -3.188 2.199 -0.386
H 2.608 0.265 1.212
H 0.167 3.545 1.268
H 2.971 0.406 -0.504
C 1.369 -0.935 -0.049
H 0.230 -2.834 -2.626
C -0.461 2.652 1.259
C 0.821 -1.670 1.002
O -1.106 0.832 -1.749
C 2.159 0.319 0.219
H 0.873 1.689 -0.857
H -2.580 1.411 1.085
C 0.068 -2.812 0.758
C -2.300 1.802 0.105
O -1.376 2.857 0.214
H -0.994 2.538 2.206
C -0.150 -3.238 -0.549
H 0.977 -1.333 2.018
C -1.767 0.673 -0.758
O 0.301 1.495 1.123
H -0.352 -3.367 1.585
H -1.734 -1.199 -0.853
H -0.728 -4.131 -0.743
H 1.549 -0.801 -2.183

Rotational constants (GHz): 0.963, 0.501, 0.415

COCS[C@H]1C[C@H](C(C)(C)C)C[C@@H]2COC[C@H]21, C14H26O2S:

43
COCS[C@H]1C[C@H](C(C)(C)C)C[C@@H]2COC[C@H]21 C14H26O2S
H -3.430 1.512 1.778
H -0.658 -2.171 2.623
H 3.287 0.328 -3.544
H 1.986 -2.306 -0.026
C -1.542 1.512 0.725
S 0.202 1.529 -2.007
C 0.692 0.713 -3.548
H -1.370 -0.219 -2.271
C -0.877 0.468 1.603
H 3.150 -1.297 -2.832
H -3.768 1.675 -1.712
C 1.062 -1.247 1.652
H -2.339 2.730 -1.680
C -0.965 0.270 -1.382
O 1.390 -0.491 -3.399
C -2.787 2.212 1.231
H -2.743 0.071 -0.267
C -2.078 0.894 -0.558
O -3.467 2.676 0.060
H -1.624 -0.273 1.905
H 2.907 -2.360 1.471
H 2.277 -1.261 3.440
H 2.126 0.335 2.699
C 2.696 -0.313 -2.884
H 0.979 0.581 0.565
H 2.875 -0.878 0.513
C 0.262 -0.210 0.822
H -1.001 -1.564 -0.292
H 1.290 1.456 -4.085
H -0.805 2.277 0.454
H -0.492 0.932 2.512
C 1.588 -0.587 2.929
H 2.668 0.133 -1.888
H -0.124 -3.011 1.163
C 2.274 -1.725 0.849
C -2.935 2.022 -1.101
H -2.581 3.070 1.869
H 0.537 -1.232 -1.078
H 0.785 -0.349 3.626
C 0.216 -2.460 2.039
H 0.808 -3.144 2.649
H -0.202 0.480 -4.121
C -0.267 -0.779 -0.502

Rotational constants (GHz): 0.433, 0.390, 0.230

C[C@H](CC#N)n1nccc1Cl, C7H8ClN3:

19
C[C@H](CC#N)n1nccc1Cl C7H8ClN3
C 1.018 -1.212 0.940
C 1.499 1.123 0.069
C -1.665 -0.576 -2.044
N -0.529 -0.736 -1.371
H 0.042 0.599 1.565
N -0.663 0.032 -0.271
Cl -2.296 1.745 0.986
H 2.334 1.232 0.758
H -1.810 -1.106 -2.969
H 1.866 0.728 -0.877
N 2.895 -1.072 2.758
C 2.069 -1.150 1.952
C -2.543 0.308 -1.396
C -1.852 0.678 -0.266
H 1.419 -1.641 0.024
C 0.455 0.182 0.648
H -3.524 0.631 -1.689
H 1.062 2.104 -0.108
H 0.225 -1.869 1.294

Rotational constants (GHz): 1.606, 0.619, 0.505

COc1[nH]ccc1[C@](O)(c1ncn[nH]1)C(F)F, C9H10F2N4O2:

27
COc1[nH]ccc1[C@](O)(c1ncn[nH]1)C(F)F C9H10F2N4O2
H 0.339 -4.229 0.258
C 0.440 -0.913 0.311
N -2.071 2.497 1.243
H -1.199 -1.384 -3.232
H 2.215 2.053 0.086
H 1.681 -2.264 1.573
H -1.537 3.560 2.967
C -1.263 2.825 2.233
O 1.785 0.256 1.881
C 0.925 -2.156 0.817
N -1.353 1.561 0.584
F 1.005 1.439 -1.382
C 1.773 1.135 -0.298
O -1.313 -0.426 -1.387
H 0.054 -0.151 -2.926
H -1.701 1.087 -0.237
F 2.755 0.319 -0.724
H 1.547 0.940 2.523
C -0.991 -0.413 -2.785
C 0.264 -3.161 0.167
C -0.503 -1.224 -0.640
C -0.178 1.369 1.190
N -0.077 2.158 2.245
H -1.288 -3.066 -1.281
C 0.928 0.433 0.776
H -1.631 0.338 -3.237
N -0.607 -2.584 -0.725

Rotational constants (GHz): 0.651, 0.427, 0.389

O=C(Br)CCC(=O)c1ccco1, C8H7BrO3:

19
O=C(Br)CCC(=O)c1ccco1 C8H7BrO3
C 0.768 1.066 -0.295
H 0.935 2.589 1.242
C 2.408 1.126 1.582
H -2.526 -1.554 1.067
O -0.618 0.597 1.598
Br 3.372 2.250 2.872
C -2.063 -1.541 0.096
H 2.259 2.595 0.090
C -1.495 -1.954 -2.013
O 2.542 -0.047 1.591
H -1.339 -2.270 -3.028
C 1.574 1.947 0.638
C -0.327 0.332 0.449
C -1.049 -0.712 -0.279
C -2.352 -2.353 -1.036
H 0.298 1.672 -1.073
O -0.693 -0.957 -1.575
H 1.400 0.341 -0.806
H -3.093 -3.127 -1.118

Rotational constants (GHz): 2.646, 0.237, 0.232

CP(C)C[C@](C)(C=O)N1C[C@H](C(F)(F)F)CCN[C@H]1C(F)(F)F, C13H21F6N2OP:

44
CP(C)C[C@](C)(C=O)N1C[C@H](C(F)(F)F)CCN[C@H]1C(F)(F)F C13H21F6N2OP
F 2.854 -2.129 -1.757
H -2.977 0.395 -0.868
C 0.840 -2.971 2.010
H -2.789 2.788 -3.823
C -1.046 0.698 0.036
C -1.629 1.641 1.092
N 0.055 -0.040 0.728
F 3.575 -0.246 -0.998
H -1.484 -0.556 2.037
H 1.417 -3.457 0.007
C -0.436 -0.812 1.874
C -0.460 1.612 -1.049
H 0.138 4.536 -1.674
H 1.322 -2.633 2.930
H -1.402 1.682 -3.822
H 0.298 -1.555 -0.749
C 0.229 -0.288 3.162
H 1.232 -0.075 -0.951
H -0.086 1.035 -1.895
F -0.125 0.978 3.393
C 2.109 -1.474 0.395
H 0.306 3.459 -3.076
H 2.748 -3.387 1.159
H -0.968 2.481 1.366
H -2.519 -0.892 0.227
H -2.908 1.242 -2.991
C 1.822 -2.901 0.854
C 3.216 -1.486 -0.635
O -2.701 1.485 1.619
H 0.565 -4.014 2.164
C 0.880 -0.793 -0.219
H 2.493 -0.868 1.215
C -2.235 2.063 -3.228
F 1.566 -0.319 3.158
H -1.758 -0.789 -1.365
F -0.180 -1.013 4.213
C -0.405 4.006 -2.454
N -0.404 -2.251 1.725
H -0.917 4.744 -3.070
H -1.152 -2.645 2.274
H 0.385 2.156 -0.617
P -1.648 2.889 -1.695
F 4.319 -2.089 -0.177
C -2.137 -0.207 -0.526

Rotational constants (GHz): 0.274, 0.185, 0.132